Calculated isomers (isolated molecules, 298.15 K, from a machine-learned potential, ±0.9 kJ/mol)

C18H37N2OPSSi:

isomer: enthalpy above the lowest of these (kJ/mol)
- CN(C[P@@](C)[C@H]1CC[C@@]2([Si](C)(C)C)SOC[C@@H]12)[C@@H]1CCCCNC1: 10
- CN(C[P@@](C)[C@@H]1CC[C@@]2([Si](C)(C)C)SOC[C@H]12)[C@@H]1CCCCNC1: 75
- CN(C[P@@](C)[C@@H]1CC[C@@]2([Si](C)(C)C)SOC[C@@H]12)[C@H]1CCCCNC1: 0
- CN(C[P@@](C)[C@@H]1CC[C@]2([Si](C)(C)C)SOC[C@H]12)[C@@H]1CCCCNC1: 13

C9H12O2S:

- C=CC[C@@H](O)[C@@H](O)c1cccs1: 0
- C=CC[C@@H](O)[C@H](O)c1cccs1: 2

C10H13NO:

- C=C[C@@H](CC#N)O/C=C\C(=C)C: 7
- C=C[C@@H](CC#N)O/C=C/C(=C)C: 0